Bonds broken and formed, computed (isolated molecules, 298.15 K, bond dissociation enthalpies in kcal/mol, ±0.6 kcal/mol)

CS(=O)(=O)C(Cl)CCc1ccc(N)cc1 + BrBr -> Nc1ccc(CCBr)cc1 + CS(=O)(=O)C(Cl)Br
Broken: C-C in CS(=O)(=O)C(Cl)CCc1ccc(N)cc1 92.1, Br-Br in BrBr 46.0
Formed: C-Br in Nc1ccc(CCBr)cc1 72.2, C-Br in CS(=O)(=O)C(Cl)Br 61.9
ΔH = 138.1 - 134.1 = 4.0 kcal/mol

CS(=O)CCC(Cl)c1ccncc1 + N -> Nc1ccncc1 + CS(=O)CCCCl
Broken: C-C in CS(=O)CCC(Cl)c1ccncc1 100.5, N-H in N 107.2
Formed: C-N in Nc1ccncc1 105.9, C-H in CS(=O)CCCCl 97.8
ΔH = 207.7 - 203.7 = 4.0 kcal/mol